Conformers (calculated, gas phase, atoms numbered as in the SMILES, hydrogens last, machine-learned potential, ±0.1 kcal/mol)

**FC(F)(F)[C@@H]1CC[C@@]2(Cl)CCN[C@H]2C1**

conformer  shape                                                                                            ΔE (kcal/mol)
1          F1-C2-C5-C6 62°; C2 on C5 equatorial; Cl9 on C8 axial; C10 on C8 equatorial; N12 on C13 axial    0.00
2          F1-C2-C5-C6 -178°; C2 on C5 equatorial; Cl9 on C8 axial; C10 on C8 equatorial; N12 on C13 axial  1.20
3          F1-C2-C5-C6 -172°                                                                                3.46
4          F1-C2-C5-C6 178°                                                                                 4.68
5          F1-C2-C5-C6 -53°                                                                                 4.91

**C=C[C@@H](OC/C=C/C)C(C)(C)C**

conformer  shape                                                                                       ΔE (kcal/mol)
1          C1-C2-C3-O4 122°; C2-C3-O4-C5 -73°; C3-O4-C5-C6 -72°; O4-C5-C6-C7 121°; C2-C3-C9-C10 -62°   0.00
2          C1-C2-C3-O4 120°; C2-C3-O4-C5 -72°; C3-O4-C5-C6 -175°; O4-C5-C6-C7 -123°; C2-C3-C9-C10 58°  0.71
3          C1-C2-C3-O4 123°; C2-C3-O4-C5 -74°; C3-O4-C5-C6 179°; O4-C5-C6-C7 -4°; C2-C3-C9-C10 178°    0.75
4          C1-C2-C3-O4 123°; C2-C3-O4-C5 -74°; C3-O4-C5-C6 176°; O4-C5-C6-C7 119°; C2-C3-C9-C10 59°    0.76
5          C1-C2-C3-O4 -13°; C2-C3-O4-C5 -81°; C3-O4-C5-C6 173°; O4-C5-C6-C7 -2°; C2-C3-C9-C10 54°     0.84

**C=C[C@@H](OC/C=C\C)C(C)(C)C**

conformer  shape                                                                                        ΔE (kcal/mol)
1          C1-C2-C3-O4 125°; C2-C3-O4-C5 -74°; C3-O4-C5-C6 -73°; O4-C5-C6-C7 120°; C2-C3-C9-C10 59°     0.00
2          C1-C2-C3-O4 121°; C2-C3-O4-C5 -73°; C3-O4-C5-C6 -178°; O4-C5-C6-C7 -132°; C2-C3-C9-C10 -63°  1.02
3          C1-C2-C3-O4 122°; C2-C3-O4-C5 -69°; C3-O4-C5-C6 -172°; O4-C5-C6-C7 -121°; C2-C3-C9-C10 -62°  1.04
4          C1-C2-C3-O4 123°; C2-C3-O4-C5 -68°; C3-O4-C5-C6 -65°; O4-C5-C6-C7 -65°; C2-C3-C9-C10 178°    1.06
5          C1-C2-C3-O4 123°; C2-C3-O4-C5 -73°; C3-O4-C5-C6 176°; O4-C5-C6-C7 120°; C2-C3-C9-C10 178°    1.15

**CC(=O)c1nc(S(N)(=O)=O)no1**

conformer  shape                                                  ΔE (kcal/mol)
1          C1-C2-C4-N5 0°; N5-C6-S7-N8 180°; C6-S7-N8-H16 -68°    0.00
2          C1-C2-C4-N5 0°; N5-C6-S7-N8 180°; C6-S7-N8-H16 108°    1.15
3          C1-C2-C4-N5 0°; N5-C6-S7-N8 -54°; C6-S7-N8-H16 67°     1.24
4          C1-C2-C4-N5 -179°; N5-C6-S7-N8 179°; C6-S7-N8-H16 67°  2.44
5          C1-C2-C4-N5 0°; N5-C6-S7-N8 0°; C6-S7-N8-H16 -110°     3.43

**C=CC(=O)CC(=O)OC(F)(F)F**

conformer  shape                                                                                        ΔE (kcal/mol)
1          C1-C2-C3-O4 174°; C2-C3-C5-C6 -63°; C3-C5-C6-O7 122°; C5-C6-O8-C9 179°; C6-O8-C9-F10 -179°   0.00
2          C1-C2-C3-O4 -179°; C2-C3-C5-C6 177°; C3-C5-C6-O7 101°; C5-C6-O8-C9 176°; C6-O8-C9-F10 -59°   0.00
3          C1-C2-C3-O4 -1°; C2-C3-C5-C6 -178°; C3-C5-C6-O7 -101°; C5-C6-O8-C9 -176°; C6-O8-C9-F10 -64°  0.42
4          C1-C2-C3-O4 -177°; C2-C3-C5-C6 73°; C3-C5-C6-O7 9°; C5-C6-O8-C9 -178°; C6-O8-C9-F10 -62°     0.63
5          C1-C2-C3-O4 3°; C2-C3-C5-C6 56°; C3-C5-C6-O7 -96°; C5-C6-O8-C9 -176°; C6-O8-C9-F10 -62°      0.78

**COC(=O)CO/C=C/c1ccc(C(F)(F)F)cc1**

conformer  shape                                                                                     ΔE (kcal/mol)
1          C1-O2-C3-O4 2°; O2-C3-C5-O6 29°; C3-C5-O6-C7 69°; C5-O6-C7-C8 0°; C7-C8-C9-C10 158°       0.00
2          C1-O2-C3-O4 2°; O2-C3-C5-O6 30°; C3-C5-O6-C7 67°; C5-O6-C7-C8 2°; C7-C8-C9-C10 -159°      0.05
3          C1-O2-C3-O4 2°; O2-C3-C5-O6 -172°; C3-C5-O6-C7 76°; C5-O6-C7-C8 -1°; C7-C8-C9-C10 158°    0.29
4          C1-O2-C3-O4 0°; O2-C3-C5-O6 177°; C3-C5-O6-C7 -179°; C5-O6-C7-C8 -2°; C7-C8-C9-C10 159°   0.94
5          C1-O2-C3-O4 1°; O2-C3-C5-O6 -173°; C3-C5-O6-C7 -70°; C5-O6-C7-C8 -164°; C7-C8-C9-C10 25°  0.98